# Conformers of C#Cc1cccc(C(=O)O[C@@H]2CCCCCC[C@@H]2CCO)c1, computed (isolated molecules, atoms numbered as in the SMILES, hydrogens last, ±0.1 kcal/mol)

conformer,shape,energy above the lowest (kcal/mol)
1,C6-C7-C8-O9 177°; C7-C8-O10-C11 180°; C8-O10-C11-C12 -92°; C17-C18-C19-C20 -179°; C18-C19-C20-O21 -55°,0.00
2,C6-C7-C8-O9 1°; C7-C8-O10-C11 -180°; C8-O10-C11-C12 -83°; C17-C18-C19-C20 64°; C18-C19-C20-O21 58°,1.38
3,C6-C7-C8-O9 -180°; C7-C8-O10-C11 180°; C8-O10-C11-C12 -85°; C17-C18-C19-C20 75°; C18-C19-C20-O21 -174°,1.57
4,C6-C7-C8-O9 -179°; C7-C8-O10-C11 -179°; C8-O10-C11-C12 -83°; C17-C18-C19-C20 62°; C18-C19-C20-O21 62°,2.27
5,C6-C7-C8-O9 -4°; C7-C8-O10-C11 179°; C8-O10-C11-C12 -87°; C17-C18-C19-C20 66°; C18-C19-C20-O21 180°,2.67